## Enthalpies of isomers, computed (isolated molecules, 298.15 K)

### C7H11NO2 (±1.9 kJ/mol)

| isomer | relative enthalpy (kJ/mol) |
| --- | --- |
| C#CCC[C@H](CN)C(=O)O | 0.0 |
| C=CO[C@H](N)/C=C/[C@@H]1CO1 | 154.9 |

### C10H16O2 (±0.9 kJ/mol)

| isomer | relative enthalpy (kJ/mol) |
| --- | --- |
| CC(C)[C@H]1C(=O)OC[C@@H]1C1CC1 | 0.0 |
| CC(C)[C@H]1C(=O)OC[C@H]1C1CC1 | 7.4 |